# Conformers, computed (isolated molecules, atoms numbered as in the SMILES, hydrogens last, from a machine-learned potential, ±0.004 eV)

## O=C(O)C/C=C\C=N/c1ccc(Cl)cc1

| conformer | shape | relative energy (eV) |
| --- | --- | --- |
| 1 | O1-C2-O3-H16 0°; O1-C2-C4-C5 7°; C2-C4-C5-C6 145°; C5-C6-C7-N8 -178°; C7-N8-C9-C10 64° | 0.000 |
| 2 | O1-C2-O3-H16 -1°; O1-C2-C4-C5 91°; C2-C4-C5-C6 100°; C5-C6-C7-N8 173°; C7-N8-C9-C10 121° | 0.028 |
| 3 | O1-C2-O3-H16 1°; O1-C2-C4-C5 -121°; C2-C4-C5-C6 112°; C5-C6-C7-N8 178°; C7-N8-C9-C10 -87° | 0.030 |

## COC(=O)c1ccnc(F)c1

| conformer | shape | relative energy (eV) |
| --- | --- | --- |
| 1 | C1-O2-C3-O4 0°; O2-C3-C5-C6 180° | 0.000 |
| 2 | C1-O2-C3-O4 0°; O2-C3-C5-C6 -1° | 0.004 |

17
COC(=O)c1ccnc(F)c1 conformer 1, 0.000 eV
C -0.87 2.66 1.60
O -0.48 1.72 0.58
C -0.27 0.48 1.03
O -0.39 0.15 2.18
C 0.12 -0.45 -0.07
C 0.37 -1.79 0.25
C 0.73 -2.65 -0.77
N 0.84 -2.27 -2.05
C 0.60 -1.01 -2.31
F 0.72 -0.64 -3.58
C 0.23 -0.04 -1.38
H -0.09 2.74 2.35
H -1.79 2.33 2.07
H -1.00 3.60 1.09
H 0.29 -2.12 1.27
H 0.94 -3.69 -0.57
H 0.05 0.98 -1.69

17
COC(=O)c1ccnc(F)c1 conformer 2, 0.004 eV
C 3.03 0.78 -0.77
O 1.79 0.59 -0.07
C 0.84 -0.01 -0.80
O 0.99 -0.37 -1.93
C -0.43 -0.17 -0.03
C -0.58 0.26 1.29
C -1.80 0.06 1.90
N -2.85 -0.51 1.30
C -2.67 -0.90 0.06
F -3.72 -1.47 -0.53
C -1.50 -0.77 -0.68
H 3.45 -0.17 -1.07
H 3.69 1.28 -0.06
H 2.88 1.40 -1.65
H 0.24 0.72 1.81
H -1.96 0.37 2.93
H -1.42 -1.11 -1.70

## C#CCSCC=C

| conformer | shape | relative energy (eV) |
| --- | --- | --- |
| 1 | C2-C3-S4-C5 -61°; C3-S4-C5-C6 -64°; S4-C5-C6-C7 110° | 0.000 |
| 2 | C2-C3-S4-C5 178°; C3-S4-C5-C6 -66°; S4-C5-C6-C7 115° | 0.081 |
| 3 | C2-C3-S4-C5 62°; C3-S4-C5-C6 -169°; S4-C5-C6-C7 -114° | 0.096 |
| 4 | C2-C3-S4-C5 53°; C3-S4-C5-C6 62°; S4-C5-C6-C7 111° | 0.096 |
| 5 | C2-C3-S4-C5 60°; C3-S4-C5-C6 171°; S4-C5-C6-C7 113° | 0.102 |

15
C#CCSCC=C conformer 1, 0.000 eV
C -0.17 -2.27 -1.57
C -0.85 -1.42 -1.06
C -1.62 -0.36 -0.43
S -1.14 1.30 -0.98
C 0.59 1.29 -0.43
C 0.70 1.20 1.05
C 1.15 0.11 1.69
H 0.40 -3.04 -2.03
H -1.52 -0.42 0.65
H -2.68 -0.45 -0.68
H 1.00 2.22 -0.81
H 1.10 0.46 -0.92
H 0.37 2.06 1.62
H 1.20 0.07 2.76
H 1.47 -0.76 1.13

15
C#CCSCC=C conformer 2, 0.081 eV
C 0.80 -3.73 -0.44
C 0.66 -2.53 -0.45
C 0.48 -1.09 -0.46
S -1.30 -0.71 -0.54
C -1.18 1.10 -0.47
C -0.67 1.58 0.84
C 0.50 2.22 0.98
H 0.92 -4.78 -0.44
H 0.97 -0.65 -1.32
H 0.89 -0.64 0.45
H -2.20 1.44 -0.64
H -0.56 1.45 -1.30
H -1.28 1.36 1.71
H 0.85 2.54 1.95
H 1.13 2.44 0.13

15
C#CCSCC=C conformer 3, 0.096 eV
C 1.63 0.99 -2.67
C 0.82 1.44 -1.90
C -0.15 1.97 -0.95
S -1.25 0.69 -0.26
C 0.00 -0.34 0.55
C -0.63 -1.63 0.97
C -0.80 -1.99 2.24
H 2.34 0.59 -3.36
H 0.36 2.48 -0.14
H -0.81 2.68 -1.44
H 0.41 0.19 1.41
H 0.80 -0.52 -0.17
H -0.98 -2.27 0.17
H -0.47 -1.36 3.05
H -1.26 -2.93 2.50

15
C#CCSCC=C conformer 4, 0.096 eV
C 1.02 -1.18 -2.57
C 0.74 -0.11 -2.10
C 0.40 1.16 -1.48
S -1.23 1.15 -0.68
C -1.05 -0.30 0.40
C 0.02 -0.17 1.42
C -0.21 -0.05 2.73
H 1.27 -2.12 -3.00
H 1.16 1.45 -0.75
H 0.34 1.95 -2.22
H -2.03 -0.41 0.87
H -0.88 -1.17 -0.24
H 1.04 -0.17 1.06
H -1.21 -0.06 3.12
H 0.61 0.04 3.44

## CS[C@@H]1CCC[C@@H]1Br

| conformer | shape | relative energy (eV) |
| --- | --- | --- |
| 1 | C1-S2-C3-C4 178° | 0.000 |
| 2 | C1-S2-C3-C4 -73° | 0.029 |
| 3 | C1-S2-C3-C4 36° | 0.059 |
| 4 | C1-S2-C3-C4 55° | 0.162 |

19
CS[C@@H]1CCC[C@@H]1Br conformer 1, 0.000 eV
C 1.10 -0.61 2.71
S -0.20 -1.37 1.71
C -0.39 -0.11 0.45
C -1.44 -0.51 -0.59
C -1.07 0.28 -1.87
C 0.19 1.08 -1.51
C 0.83 0.30 -0.37
Br 1.78 -1.25 -1.08
H 1.22 -1.23 3.59
H 2.04 -0.58 2.16
H 0.81 0.39 3.02
H -0.71 0.81 0.95
H -2.44 -0.30 -0.23
H -1.37 -1.59 -0.77
H -1.87 0.93 -2.19
H -0.86 -0.41 -2.69
H 0.87 1.23 -2.35
H -0.08 2.07 -1.13
H 1.58 0.85 0.19

19
CS[C@@H]1CCC[C@@H]1Br conformer 2, 0.029 eV
C 0.63 0.48 -2.91
S 0.85 1.46 -1.41
C 0.44 0.18 -0.21
C -1.04 -0.20 -0.10
C -1.20 -0.78 1.33
C 0.17 -0.59 2.01
C 0.85 0.51 1.22
Br 0.14 2.26 1.77
H 1.27 -0.40 -2.89
H -0.40 0.19 -3.03
H 0.92 1.12 -3.74
H 1.03 -0.70 -0.48
H -1.65 0.69 -0.23
H -1.33 -0.91 -0.87
H -1.49 -1.83 1.32
H -1.97 -0.23 1.87
H 0.09 -0.36 3.07
H 0.77 -1.49 1.91
H 1.92 0.59 1.36

19
CS[C@@H]1CCC[C@@H]1Br conformer 3, 0.059 eV
C 1.69 1.10 -1.98
S 0.21 0.13 -2.32
C -0.53 -0.16 -0.70
C -0.44 0.94 0.35
C -0.81 0.25 1.68
C -0.91 -1.26 1.37
C -0.16 -1.43 0.06
Br 1.77 -1.53 0.43
H 2.14 1.26 -2.95
H 2.39 0.57 -1.34
H 1.44 2.07 -1.55
H -1.59 -0.31 -0.95
H 0.58 1.32 0.40
H -1.10 1.78 0.10
H -1.76 0.62 2.08
H -0.05 0.43 2.43
H -0.53 -1.89 2.16
H -1.95 -1.54 1.18
H -0.37 -2.34 -0.48

19
CS[C@@H]1CCC[C@@H]1Br conformer 4, 0.162 eV
C 0.94 0.18 2.10
S 1.64 1.25 0.84
C 0.62 0.93 -0.62
C -0.90 1.11 -0.40
C -1.53 -0.30 -0.34
C -0.38 -1.30 -0.56
C 0.68 -0.46 -1.27
Br 2.42 -1.31 -1.28
H -0.14 0.26 2.15
H 1.35 0.53 3.05
H 1.24 -0.86 1.96
H 1.01 1.67 -1.32
H -1.32 1.67 -1.24
H -1.09 1.70 0.50
H -2.28 -0.41 -1.11
H -2.02 -0.48 0.62
H -0.67 -2.16 -1.15
H 0.02 -1.66 0.39
H 0.42 -0.36 -2.32

## CS[C@@H]1CCC[C@H]1Br

| conformer | shape | relative energy (eV) |
| --- | --- | --- |
| 1 | C1-S2-C3-C4 -172° | 0.000 |
| 2 | C1-S2-C3-C4 -75° | 0.048 |
| 3 | C1-S2-C3-C4 -179° | 0.060 |
| 4 | C1-S2-C3-C4 63° | 0.097 |

19
CS[C@@H]1CCC[C@H]1Br conformer 1, 0.000 eV
C 1.61 2.42 0.40
S 1.62 0.67 0.79
C -0.14 0.29 0.63
C -0.39 -1.16 1.13
C -0.75 -1.99 -0.12
C -0.28 -1.15 -1.30
C -0.55 0.28 -0.84
Br -2.48 0.67 -0.98
H 1.28 2.61 -0.62
H 0.97 2.96 1.10
H 2.63 2.78 0.51
H -0.70 1.03 1.20
H 0.51 -1.54 1.61
H -1.18 -1.17 1.87
H -0.28 -2.97 -0.10
H -1.82 -2.14 -0.17
H 0.80 -1.24 -1.43
H -0.77 -1.39 -2.24
H -0.08 1.05 -1.44

19
CS[C@@H]1CCC[C@H]1Br conformer 2, 0.048 eV
C 1.18 -2.60 -0.42
S 0.37 -1.25 -1.29
C 0.72 0.10 -0.11
C -0.15 0.03 1.14
C -1.46 0.75 0.78
C -1.22 1.41 -0.60
C 0.29 1.39 -0.78
Br 1.10 2.90 0.17
H 0.71 -2.78 0.54
H 2.24 -2.38 -0.28
H 1.07 -3.48 -1.04
H 1.79 0.08 0.10
H -0.31 -1.00 1.47
H 0.36 0.55 1.96
H -2.30 0.06 0.72
H -1.71 1.50 1.53
H -1.66 0.80 -1.39
H -1.64 2.41 -0.68
H 0.63 1.50 -1.81

19
CS[C@@H]1CCC[C@H]1Br conformer 3, 0.060 eV
C -1.80 -2.23 -0.48
S -0.04 -1.99 -0.16
C 0.13 -0.26 -0.66
C 1.60 0.16 -0.48
C 1.63 0.87 0.87
C 0.34 1.68 0.84
C -0.67 0.70 0.25
Br -2.11 1.60 -0.70
H -2.03 -3.26 -0.23
H -2.02 -2.06 -1.53
H -2.41 -1.56 0.13
H -0.19 -0.18 -1.70
H 1.87 0.86 -1.27
H 2.28 -0.69 -0.55
H 1.60 0.14 1.68
H 2.51 1.49 1.01
H 0.02 2.07 1.80
H 0.46 2.53 0.16
H -1.18 0.14 1.04

19
CS[C@@H]1CCC[C@H]1Br conformer 4, 0.097 eV
C -1.75 -1.69 0.49
S -1.86 -0.86 -1.10
C -0.43 0.25 -1.04
C 0.94 -0.46 -0.96
C 1.77 0.39 0.01
C 0.73 0.86 1.02
C -0.46 1.24 0.15
Br -0.24 3.08 -0.51
H -0.83 -2.26 0.59
H -2.59 -2.38 0.53
H -1.84 -0.99 1.32
H -0.52 0.80 -1.97
H 0.82 -1.46 -0.55
H 1.40 -0.56 -1.94
H 2.59 -0.17 0.47
H 2.20 1.25 -0.50
H 0.43 0.02 1.65
H 1.06 1.68 1.66
H -1.41 1.26 0.66

## C[Si](C)(C)CSCOC(F)(F)F

| conformer | shape | relative energy (eV) |
| --- | --- | --- |
| 1 | C1-Si2-C5-S6 63°; Si2-C5-S6-C7 -175°; C5-S6-C7-O8 70°; S6-C7-O8-C9 -166°; C7-O8-C9-F10 -177° | 0.000 |
| 2 | C1-Si2-C5-S6 -176°; Si2-C5-S6-C7 -174°; C5-S6-C7-O8 70°; S6-C7-O8-C9 -159°; C7-O8-C9-F10 64° | 0.000 |
| 3 | C1-Si2-C5-S6 62°; Si2-C5-S6-C7 87°; C5-S6-C7-O8 69°; S6-C7-O8-C9 -152°; C7-O8-C9-F10 64° | 0.037 |
| 4 | C1-Si2-C5-S6 62°; Si2-C5-S6-C7 -176°; C5-S6-C7-O8 98°; S6-C7-O8-C9 -92°; C7-O8-C9-F10 66° | 0.056 |